Distorted molecules, calculated positions (Å) and forces (eV/Å, ±0.009). Atoms in the order of the SMILES, hydrogens last

## COc1ccc(CC(=N)S)cc1

Energy above the relaxed shape: 1.735 eV

atom x y z Fx Fy Fz
C1 -3.973 -0.616 0.661 1.113 0.921 -1.901
O2 -2.785 -1.125 1.214 1.890 1.164 -0.321
C3 -1.615 -0.488 0.710 0.419 -4.096 5.087
C4 -1.546 0.555 -0.079 0.314 2.559 -3.559
C5 -0.264 1.034 -0.482 0.238 -1.157 2.042
C6 0.923 0.579 0.099 -0.984 0.566 -1.283
C7 2.242 1.139 -0.373 2.142 -2.794 6.520
C8 3.187 0.107 -0.950 -5.465 1.772 -2.079
N9 4.258 -0.099 -0.453 3.056 1.143 3.472
S10 2.528 -0.682 -2.415 -0.146 -0.143 -0.139
C11 0.813 -0.446 1.029 0.973 -1.535 1.095
C12 -0.395 -1.004 1.387 -1.341 3.543 -3.842
H13 -4.747 -1.250 1.025 -0.755 0.005 0.286
H14 -4.102 0.499 0.821 -0.087 -1.347 0.217
H15 -3.823 -0.768 -0.438 -0.883 0.255 0.567
H16 -2.388 0.975 -0.647 0.244 -0.267 0.658
H17 -0.224 1.831 -1.141 0.035 1.358 -1.325
H18 2.844 1.583 0.624 -1.468 -1.184 -2.511
H19 2.057 1.926 -0.920 -0.661 3.899 -3.403
H20 4.746 -0.783 -0.894 2.081 -2.556 -1.526
H21 1.253 -0.270 -2.227 0.348 -0.134 -0.060
H22 1.754 -0.875 1.445 -0.840 0.448 -0.146
H23 -0.517 -1.739 2.062 -0.224 -2.418 2.150

## CO[C@@H]1C[C@@H]1CCl

Energy above the relaxed shape: 1.257 eV

atom x y z Fx Fy Fz
C1 0.739 -1.789 0.980 0.058 0.228 -0.060
O2 -0.484 -1.140 0.668 -0.767 -2.844 -1.409
C3 -0.467 0.173 0.663 3.977 1.680 9.543
C4 -1.453 1.044 0.202 -2.502 0.660 -1.970
C5 -0.024 1.123 -0.298 0.573 0.496 -2.633
C6 0.262 0.524 -1.635 -0.208 0.501 -0.619
Cl7 2.021 0.234 -1.862 -0.016 -0.010 0.062
H8 1.550 -1.427 0.347 -0.018 -0.005 0.010
H9 1.001 -1.628 2.029 -0.072 0.125 0.000
H10 0.585 -2.850 0.809 -0.048 0.045 -0.021
H11 -0.052 0.528 1.845 -0.987 -0.684 -2.895
H12 -2.147 0.487 -0.412 -0.270 0.464 -0.514
H13 -1.867 1.893 0.723 0.068 -0.301 0.342
H14 0.530 2.020 -0.064 0.146 -0.289 0.299
H15 -0.034 1.185 -2.444 0.055 -0.083 -0.108
H16 -0.231 -0.437 -1.745 0.010 0.015 -0.028

## COc1cccc(P(C)(C)=O)c1

Energy above the relaxed shape: 1.335 eV

atom x y z Fx Fy Fz
C1 -2.501 -2.816 0.620 1.595 0.528 -1.138
O2 -1.285 -2.738 1.509 -3.398 -0.837 -2.567
C3 -0.467 -1.778 1.091 3.211 -0.006 4.302
C4 0.681 -1.749 2.027 -1.499 2.730 -4.065
C5 1.576 -0.734 1.868 0.653 1.153 -0.744
C6 1.418 0.231 0.825 0.895 1.445 0.154
C7 0.254 0.269 0.027 2.885 -0.884 1.098
P8 0.047 1.386 -1.333 -4.941 2.131 0.823
C9 1.479 1.401 -2.318 0.647 0.915 -0.761
C10 0.049 3.058 -0.444 -0.294 -0.480 -1.352
O11 -1.314 1.157 -2.024 3.005 0.144 0.889
C12 -0.645 -0.765 0.214 -1.811 -0.080 -1.879
H13 -2.203 -2.857 -0.493 -0.109 -0.357 1.758
H14 -3.096 -1.903 0.667 0.091 -0.067 0.568
H15 -3.071 -3.680 0.897 -0.016 -0.314 0.266
H16 0.777 -2.432 2.761 0.072 -2.270 2.191
H17 2.443 -0.600 2.519 -0.290 -0.297 -0.150
H18 2.260 1.024 0.726 -1.642 -1.374 0.080
H19 1.352 2.193 -3.075 0.032 -0.329 0.258
H20 2.392 1.601 -1.755 -0.119 -0.220 -0.012
H21 1.490 0.456 -2.808 0.423 -0.762 -0.491
H22 -0.089 3.873 -1.198 0.460 -0.664 0.484
H23 1.000 3.130 0.083 -0.151 0.351 0.109
H24 -0.818 3.153 0.224 0.434 -0.422 -0.044
H25 -1.480 -0.756 -0.479 -0.135 -0.034 0.223